## Effects of one substituent, calculated (isolated molecules, 298.15 K, from a machine-learned potential, ±0.5 kcal/mol)

### Addition of water to the C≡N bond with O

substituent	molecule	product	reaction enthalpy (kcal/mol)
hydroxy	N#CC(O)Cc1ccccc1	NC(=O)C(O)Cc1ccccc1	-22.7
methoxymethyl	COCC(C#N)Cc1ccccc1	COCC(Cc1ccccc1)C(N)=O	-18.8
phenyl	N#CC(Cc1ccccc1)c1ccccc1	NC(=O)C(Cc1ccccc1)c1ccccc1	-18.3
4-aminophenyl	N#CC(Cc1ccccc1)c1ccc(N)cc1	NC(=O)C(Cc1ccccc1)c1ccc(N)cc1	-18.1
H	N#CCCc1ccccc1	NC(=O)CCc1ccccc1	-17.7
cyclobutyl	N#CC(Cc1ccccc1)C1CCC1	NC(=O)C(Cc1ccccc1)C1CCC1	-16.8
isopropyl	CC(C)C(C#N)Cc1ccccc1	CC(C)C(Cc1ccccc1)C(N)=O	-16.1

### Bond dissociation enthalpy

substituent	molecule	product	bond dissociation enthalpy (kcal/mol)
H	O=C(NCO)c1ccccc1	[NH]C(=O)c1ccccc1 + [CH2]O	96.8
fluoro	O=C(NCO)c1cccc(F)c1	[NH]C(=O)c1cccc(F)c1 + [CH2]O	97.0
methoxy	COc1cccc(C(=O)NCO)c1	COc1cccc(C([NH])=O)c1 + [CH2]O	97.0
aminomethyl	NCc1cccc(C(=O)NCO)c1	[NH]C(=O)c1cccc(CN)c1 + [CH2]O	97.0
acetyl	CC(=O)c1cccc(C(=O)NCO)c1	CC(=O)c1cccc(C([NH])=O)c1 + [CH2]O	97.1
cyano	N#Cc1cccc(C(=O)NCO)c1	N#Cc1cccc(C([NH])=O)c1 + [CH2]O	97.1
carbamoyl	NC(=O)c1cccc(C(=O)NCO)c1	[NH]C(=O)c1cccc(C(N)=O)c1 + [CH2]O	97.2
nitro	O=C(NCO)c1cccc([N+](=O)[O-])c1	[NH]C(=O)c1cccc([N+](=O)[O-])c1 + [CH2]O	97.5

### Deprotonation enthalpy

substituent	molecule	product	deprotonation enthalpy (kcal/mol)
nitro	COC(C)CC[N+](=O)[O-]	COC(C)C[CH-][N+](=O)[O-]	352.9
formyl	COC(C)CCC=O	COC(C)C[CH-]C=O	360.6
acetyl	COC(C)CCC(C)=O	COC(C)C[CH-]C(C)=O	362.9
carboxy	COC(C)CCC(=O)O	COC(C)C[CH-]C(=O)O	365.6
methylsulfonyl	COC(C)CCS(C)(=O)=O	COC(C)C[CH-]S(C)(=O)=O	365.7
methoxycarbonyl	COC(=O)CCC(C)OC	COC(=O)[CH-]CC(C)OC	369.1
carbamoyl	COC(C)CCC(N)=O	COC(C)C[CH-]C(N)=O	371.3
cyano	COC(C)CCC#N	COC(C)C[CH-]C#N	372.6